Bond dissociation enthalpy by substituent, computed (gas phase, 298.15 K, ±1.9 kJ/mol):

substituent,molecule,product,bond dissociation enthalpy (kJ/mol)
amino,CN(C)c1nc2ccc(N)cc2[nH]1,CN(C)C1=Nc2ccc(N)cc2[N]1 + [H],327.7
methyl,Cc1ccc2nc(N(C)C)[nH]c2c1,Cc1ccc2c(c1)[N]C(N(C)C)=N2 + [H],342.1
fluoro,CN(C)c1nc2ccc(F)cc2[nH]1,CN(C)C1=Nc2ccc(F)cc2[N]1 + [H],342.7
hydroxymethyl,CN(C)c1nc2ccc(CO)cc2[nH]1,CN(C)C1=Nc2ccc(CO)cc2[N]1 + [H],349.4
acetyl,CC(=O)c1ccc2nc(N(C)C)[nH]c2c1,CC(=O)c1ccc2c(c1)[N]C(N(C)C)=N2 + [H],351.8
carbamoyl,CN(C)c1nc2ccc(C(N)=O)cc2[nH]1,CN(C)C1=Nc2ccc(C(N)=O)cc2[N]1 + [H],352.1
cyano,CN(C)c1nc2ccc(C#N)cc2[nH]1,CN(C)C1=Nc2ccc(C#N)cc2[N]1 + [H],353.5
nitro,CN(C)c1nc2ccc([N+](=O)[O-])cc2[nH]1,CN(C)C1=Nc2ccc([N+](=O)[O-])cc2[N]1 + [H],356.2

substituent,molecule,product,bond dissociation enthalpy (kJ/mol)
vinyl,C=CCCCCOO,C=C[CH]CCCOO + [H],356.5
methylthio,CSCCCCOO,CS[CH]CCCOO + [H],378.9
cyano,N#CCCCCOO,N#C[CH]CCCOO + [H],389.2
hydroxy,OCCCCOO,O[CH]CCCOO + [H],397.7
acetoxy,CC(=O)OCCCCOO,CC(=O)O[CH]CCCOO + [H],411.8
benzyl,OOCCCCCc1ccccc1,OOCCC[CH]Cc1ccccc1 + [H],414.2
trifluoromethyl,OOCCCCC(F)(F)F,OOCCC[CH]C(F)(F)F + [H],423.4
H,CCCCOO,[CH2]CCCOO + [H],425.4

substituent,molecule,product,bond dissociation enthalpy (kJ/mol)
ethynyl,C#CCC(C)CN,C#C[CH2] + C[CH]CN,328.5
methylthio,CSCC(C)CN,[CH2]SC + C[CH]CN,339.5
amino,CC(CN)CN,C[CH]CN + [CH2]N,341.3
methyl,CCC(C)CN,[CH2]C + C[CH]CN,364.4
ethyl,CCCC(C)CN,[CH2]CC + C[CH]CN,365.8
benzyl,CC(CN)CCc1ccccc1,C[CH]CN + [CH2]Cc1ccccc1,370.5
bromo,CC(CN)CBr,C[CH]CN + [CH2]Br,376.8
nitro,CC(CN)C[N+](=O)[O-],C[CH]CN + [CH2][N+](=O)[O-],382.0